## Tautomers (calculated, gas phase, 298.15 K, ±0.02 to 0.04 eV)

tautomer A                                   tautomer B                                   ΔH (A to B) (eV)  ΔG (A to B) (eV)
COC(=O)C1CCC(COc2onc3c2CCC3)C(N(C)C)C1       COC(O)=C1CCC(COc2onc3c2CCC3)C(N(C)C)C1       1.361             1.342
COC(=O)C1CCC(F)OC1                           COC(O)=C1CCC(F)OC1                           1.227             1.198
COC(=O)C1CCC(N)NC1                           COC(O)=C1CCC(N)NC1                           1.240             1.217
COC(=O)C1CCC(NS(=O)(=O)C2CSc3c(C)coc3C2)CC1  COC(O)=C1CCC(NS(=O)(=O)C2CSc3c(C)coc3C2)CC1  1.193             1.152
COC(=O)C1CCCC(C(CCO)Cc2nnon2)C1              COC(O)=C1CCCC(C(CCO)Cc2nnon2)C1              1.211             1.198
COC(=O)C1CCCCCC(N(C)C)N1                     COC(O)=C1CCCCCC(N(C)C)N1                     1.084             1.037
COC(=O)C1CCCOC1N(C)c1ccccc1                  COC(O)=C1CCCOC1N(C)c1ccccc1                  1.063             1.058